## Reaction enthalpies from bond strengths (calculated, isolated molecules, 298.15 K, bond dissociation enthalpies in kJ/mol, from a machine-learned potential, ±1.9 kJ/mol)

COC=CC(C)=O + S → CC(=O)S + C=COC: ΔH 12.7 kJ/mol
  broken: C-C in COC=CC(C)=O 414.8, S-H in S 380.5
  formed: C-S in CC(=O)S 310.1, C-H in C=COC 472.5